Electron affinities of radicals (calculated, isolated molecules, 298.15 K, machine-learned potential, ±0.02 eV)

radical: anion | electron affinity (eV)
CN(C)C(=S)CC[NH]: CN(C)C(=S)CC[NH-] | 1.292
[O]Cc1cccc(Cl)n1: [O-]Cc1cccc(Cl)n1 | 2.404
COC(=O)[CH]N=C(CC(F)F)OC: COC(=O)[CH-]N=C(CC(F)F)OC | 1.795
[NH]C(=O)C=CC=N: N=CC=CC([NH-])=O | 3.315
O=C([N]c1ccccc1)Nc1cnccn1: O=C([N-]c1ccccc1)Nc1cnccn1 | 3.083
O=C([N]c1cnccn1)Nc1ccccc1: O=C([N-]c1cnccn1)Nc1ccccc1 | 3.397